**Computed geometry and vibrations (isolated molecules, Å, at the energy minimum)**

O=C(O)[C@@H](CB(O)O)Cc1ccccc1, C10H13BO4

28
C10H13BO4
H 1.415 -1.899 -1.335
H 1.010 -0.327 4.240
O 0.499 3.384 1.450
C -0.058 -1.186 0.844
H -3.308 -1.035 -2.490
C -1.844 -1.104 -0.925
H 1.096 0.748 -0.560
H -0.761 -1.693 1.507
C 1.158 1.036 0.492
H -2.553 -0.830 -0.154
H -0.909 0.782 1.040
C -2.272 -1.221 -2.242
H 2.133 0.670 0.832
H 0.105 2.874 2.171
B 1.149 2.621 0.535
H -1.702 -1.675 -4.263
C 0.380 -1.707 -1.588
C -0.043 -1.826 -2.908
C 0.044 0.291 1.251
C -0.512 -1.344 -0.582
H 0.663 -2.109 -3.676
C 0.261 0.462 2.731
H 1.821 4.205 -0.340
O 0.889 -0.569 3.313
O 1.852 3.252 -0.450
C -1.370 -1.582 -3.239
O -0.057 1.446 3.363
H 0.913 -1.663 0.982

Harmonic vibrations (cm^-1): 29, 38, 55, 58, 82, 115, 176, 192, 220, 252, 304, 353, 378, 411, 448, 469, 512, 559, 566, 607, 628, 630, 647, 712, 755, 767, 771, 780, 817, 843, 859, 894, 931, 950, 988, 1006, 1019, 1033, 1048, 1051, 1090, 1104, 1131, 1156, 1173, 1193, 1200, 1235, 1238, 1264, 1308, 1331, 1347, 1364, 1383, 1400, 1406, 1434, 1465, 1487, 1494, 1534, 1633, 1655, 1779, 3021, 3047, 3055, 3078, 3102, 3165, 3173, 3187, 3196, 3208, 3697, 3758, 3853
Zero-point energy: 594 kJ/mol
Entropy at 298.15 K (vibrations below 60 cm^-1 counted as 60): 503.3 J/(mol K)
Rotational constants (GHz): 0.850, 0.358, 0.293

O=C(O)[C@@H](CBr)C(F)F, C4H5BrF2O2

14
C4H5BrF2O2
C -0.865 -1.271 -0.310
H 1.941 0.485 0.727
C 0.189 -0.183 -0.339
Br 0.299 0.064 2.529
H 0.768 -0.318 -1.257
O 0.431 2.144 -0.614
O -1.650 1.378 -0.261
C 1.167 -0.267 0.821
F -1.476 -1.325 -1.517
C -0.477 1.174 -0.399
H 1.601 -1.258 0.887
F -0.257 -2.472 -0.117
H -0.052 2.981 -0.608
H -1.619 -1.132 0.459

Harmonic vibrations (cm^-1): 55, 60, 89, 108, 177, 277, 298, 370, 474, 515, 570, 598, 616, 648, 754, 842, 955, 1027, 1100, 1119, 1147, 1176, 1217, 1249, 1298, 1315, 1382, 1403, 1455, 1482, 1830, 3059, 3126, 3144, 3198, 3769
Zero-point energy: 251 kJ/mol
Entropy at 298.15 K (vibrations below 60 cm^-1 counted as 60): 413.2 J/(mol K)
Rotational constants (GHz): 1.366, 0.847, 0.621

O=C(O)[C@@H](CBr)[N+](=O)[O-], C3H4BrNO4

13
C3H4BrNO4
H 2.023 1.442 -1.708
O 1.872 -0.712 -0.880
H -0.013 -2.170 0.133
C 1.022 0.132 -0.830
O 1.134 1.362 -1.338
O -0.092 1.369 1.563
O -1.654 1.810 0.115
H -1.090 -0.187 -1.008
Br -2.101 -1.659 1.382
C -0.352 -0.094 -0.215
C -0.332 -1.299 0.692
N -0.740 1.139 0.554
H 0.322 -1.134 1.540

Harmonic vibrations (cm^-1): 36, 67, 72, 132, 162, 242, 288, 412, 487, 524, 609, 648, 697, 722, 777, 864, 956, 978, 1096, 1169, 1214, 1245, 1298, 1343, 1384, 1411, 1470, 1632, 1828, 3122, 3130, 3201, 3768
Zero-point energy: 221 kJ/mol
Entropy at 298.15 K (vibrations below 60 cm^-1 counted as 60): 411.0 J/(mol K)
Rotational constants (GHz): 1.933, 0.692, 0.565

O=C(O)[C@@H](CBr)c1ccccc1, C9H9BrO2

21
C9H9BrO2
H 0.243 -2.878 -1.801
C 0.441 1.129 0.597
Br 1.861 3.596 0.287
O 1.002 0.514 2.813
C 1.477 0.591 1.559
O 2.583 0.233 1.249
C -0.302 -0.028 -0.047
H -2.235 0.736 0.477
H 1.924 1.446 -0.945
C -0.302 -2.088 -1.305
H -3.468 -1.105 -0.612
C 1.102 1.975 -0.475
H 1.474 -1.044 -0.703
H -0.269 1.732 1.160
H 1.706 0.126 3.349
C -1.693 -2.112 -1.278
H -2.231 -2.921 -1.750
C -1.694 -0.055 -0.025
H 0.377 2.295 -1.216
C 0.392 -1.051 -0.693
C -2.388 -1.093 -0.638

Harmonic vibrations (cm^-1): 35, 49, 67, 82, 119, 197, 236, 250, 326, 410, 464, 501, 545, 618, 628, 644, 682, 713, 743, 778, 820, 862, 883, 936, 974, 993, 1010, 1019, 1052, 1094, 1102, 1150, 1174, 1192, 1204, 1225, 1239, 1286, 1325, 1341, 1372, 1427, 1469, 1491, 1532, 1634, 1651, 1814, 3100, 3111, 3178, 3183, 3185, 3192, 3201, 3211, 3763
Zero-point energy: 428 kJ/mol
Entropy at 298.15 K (vibrations below 60 cm^-1 counted as 60): 452.7 J/(mol K)
Rotational constants (GHz): 1.285, 0.353, 0.321

O=C(O)[C@@H](CC(F)(F)F)C(F)F, C5H5F5O2

17
C5H5F5O2
F 2.094 2.056 1.351
C 0.233 1.068 0.329
H -1.796 0.564 -1.489
F -2.594 0.760 0.327
H -0.420 1.747 0.872
F 2.351 0.059 0.579
H 0.526 1.533 -0.612
O 0.587 -0.693 -2.031
O 0.541 -2.320 -0.486
C -0.487 -0.251 0.064
H 1.016 -2.783 -1.188
C -1.851 0.030 -0.541
F -2.501 -1.140 -0.746
C 0.277 -1.092 -0.940
C 1.475 0.889 1.160
F 1.194 0.381 2.366
H -0.644 -0.809 0.985

Harmonic vibrations (cm^-1): 34, 64, 72, 83, 122, 142, 220, 249, 312, 369, 383, 474, 493, 542, 556, 587, 635, 662, 671, 776, 847, 860, 997, 1087, 1095, 1125, 1144, 1159, 1192, 1208, 1282, 1289, 1304, 1342, 1397, 1419, 1436, 1445, 1489, 1817, 3085, 3105, 3118, 3148, 3762
Zero-point energy: 291 kJ/mol
Entropy at 298.15 K (vibrations below 60 cm^-1 counted as 60): 450.6 J/(mol K)
Rotational constants (GHz): 1.273, 0.655, 0.517

O=C(O)[C@@H](CC(F)F)OC(F)(F)F, C5H5F5O3

18
C5H5F5O3
H 0.298 2.817 2.064
O -0.026 2.326 1.298
C 0.371 1.050 1.455
C -0.059 0.229 0.250
O 0.997 0.644 2.388
H -1.088 0.480 -0.006
F 1.242 0.123 -3.193
H 0.863 1.588 -1.132
H 0.376 -1.280 -2.080
F -2.023 -1.806 0.141
H 1.871 0.199 -0.680
C -1.043 -1.736 1.049
F -1.536 -1.068 2.092
O 0.063 -1.160 0.543
C 0.858 0.518 -0.925
F -0.836 0.231 -2.518
C 0.408 -0.197 -2.172
F -0.736 -2.959 1.426

Harmonic vibrations (cm^-1): 28, 44, 52, 61, 88, 118, 168, 218, 274, 311, 355, 450, 462, 484, 511, 567, 596, 622, 626, 685, 697, 749, 845, 916, 944, 1015, 1120, 1136, 1138, 1156, 1176, 1206, 1257, 1268, 1294, 1324, 1345, 1390, 1412, 1433, 1451, 1479, 1851, 3076, 3099, 3122, 3142, 3769
Zero-point energy: 302 kJ/mol
Entropy at 298.15 K (vibrations below 60 cm^-1 counted as 60): 473.9 J/(mol K)
Rotational constants (GHz): 0.910, 0.597, 0.428